Reaction enthalpies from bond strengths, calculated (isolated molecules, 298.15 K, bond dissociation enthalpies in kcal/mol, ±0.5 kcal/mol)

C#CCC(C)(C)[N+](=O)[O-] + methane (C) → ethylacetylene (C#CCC) + CC(C)[N+](=O)[O-]: ΔH 5.0 kcal/mol
  broken: C-C in C#CCC(C)(C)[N+](=O)[O-] 72.3, C-H in methane (C) 104.7
  formed: C-C in ethylacetylene (C#CCC) 78.9, C-H in CC(C)[N+](=O)[O-] 93.1